Computed bond lengths and angles (gas phase, atoms numbered as in the SMILES, hydrogens last)

C#CCCOCc1ccccc1

bond: length (Å)
C1#C2: 1.205
C2-C3: 1.460
C3-C4: 1.519
C4-O5: 1.412
O5-C6: 1.415
C6-C7: 1.508
C7:C8: 1.395
C8:C9: 1.388
C9:C10: 1.393
C10:C11: 1.389
C11:C12: 1.393
C12:C7: 1.391
C1-H13: 1.061
C3-H14: 1.090
C3-H15: 1.090
C4-H16: 1.094
C4-H17: 1.096
C6-H18: 1.096
C6-H19: 1.089
C8-H20: 1.082
C9-H21: 1.081
C10-H22: 1.081
C11-H23: 1.081
C12-H24: 1.083

angle: value (degrees)
C1-C2-C3: 178.2
C2-C3-C4: 111.3
C3-C4-O5: 107.2
C4-O5-C6: 112.3
O5-C6-C7: 113.0
C6-C7-C8: 119.8
C6-C7-C12: 121.1
C8-C7-C12: 119.1
C7-C8-C9: 120.4
C8-C9-C10: 120.1
C9-C10-C11: 119.8
C10-C11-C12: 119.9
C11-C12-C7: 120.6

N[C@H](O)Cc1c(Cl)cc(S)cc1OC(F)(F)F

bond: length (Å)
N1-C2: 1.428
C2-O3: 1.428
C2-C4: 1.529
C4-C5: 1.499
C5:C6: 1.394
C6-Cl7: 1.735
C6:C8: 1.387
C8:C9: 1.390
C9-S10: 1.760
C9:C11: 1.393
C11:C12: 1.385
C12-O13: 1.389
O13-C14: 1.347
C14-F15: 1.338
C14-F16: 1.326
C14-F17: 1.322
C12:C5: 1.395
N1-H18: 1.011
N1-H19: 1.013
C2-H20: 1.093
O3-H21: 0.961
C4-H22: 1.089
C4-H23: 1.088
C8-H24: 1.080
S10-H25: 1.336
C11-H26: 1.078

angle: value (degrees)
N1-C2-O3: 109.8
N1-C2-C4: 110.2
O3-C2-C4: 109.8
C2-C4-C5: 112.3
C4-C5-C6: 122.6
C4-C5-C12: 121.9
C6-C5-C12: 115.5
C5-C6-Cl7: 119.5
C5-C6-C8: 123.2
Cl7-C6-C8: 117.3
C6-C8-C9: 119.1
C8-C9-S10: 117.6
C8-C9-C11: 120.0
S10-C9-C11: 122.4